# Torsional profiles, computed (isolated molecules, the rest relaxed at each angle, atoms numbered as in the SMILES, hydrogens last, machine-learned potential, ±0.1 kcal/mol)

## CS[C@@H]1CCN=N1

| C1-S2-C3-C4 angle (degrees) | relative energy (kcal/mol) |
| --- | --- |
| 0 | 5.2 |
| 30 | 2.9 |
| 60 | 0.7 |
| 90 | 2.2 |
| 120 | 4.1 |
| 150 | 2.2 |
| 180 | 0.0 |
| 210 | 1.2 |
| 240 | 3.1 |
| 270 | 3.0 |
| 300 | 2.5 |
| 330 | 4.5 |

## C[Si](C)(C)CC=S

| Si2-C5-C6-S7 angle (degrees) | relative energy (kcal/mol) |
| --- | --- |
| 0 | 3.8 |
| 30 | 3.6 |
| 60 | 2.0 |
| 90 | 0.0 |
| 120 | 0.9 |
| 150 | 3.6 |
| 180 | 5.8 |
| 210 | 3.6 |
| 240 | 0.9 |
| 270 | 0.0 |
| 300 | 2.0 |
| 330 | 3.6 |

## c1csc(C2=NOCC2)c1

| S3-C4-C5-N6 angle (degrees) | relative energy (kcal/mol) |
| --- | --- |
| 0 | 0.0 |
| 30 | 1.2 |
| 60 | 3.8 |
| 90 | 5.3 |
| 120 | 3.8 |
| 150 | 1.7 |
| 180 | 1.0 |
| 210 | 1.7 |
| 240 | 3.8 |
| 270 | 5.3 |
| 300 | 3.8 |
| 330 | 1.2 |

## O=[N+]([O-])c1ccc(/C=C/Cl)cc1

| O1-N2-C4-C5 angle (degrees) | relative energy (kcal/mol) |
| --- | --- |
| 0 | 0.0 |
| 30 | 0.9 |
| 60 | 3.8 |
| 90 | 5.7 |
| 120 | 3.7 |
| 150 | 0.9 |
| 180 | 0.0 |
| 210 | 0.9 |
| 240 | 3.7 |
| 270 | 5.7 |
| 300 | 3.8 |
| 330 | 0.9 |

## FC(F)N1C=CNC=C1

| F1-C2-N4-C5 angle (degrees) | relative energy (kcal/mol) |
| --- | --- |
| 0 | 3.5 |
| 30 | 1.7 |
| 60 | 0.2 |
| 90 | 0.2 |
| 120 | 1.5 |
| 150 | 0.5 |
| 180 | 0.7 |
| 210 | 0.5 |
| 240 | 1.5 |
| 270 | 0.2 |
| 300 | 0.2 |
| 330 | 1.7 |